# Computed proton affinities (gas phase, 298.15 K, machine-learned potential, ±2 kJ/mol)

## NC(=O)c1cccc(CC[N+](=O)[O-])c1

| ion formed | atom | proton affinity (kJ/mol) |
| --- | --- | --- |
| NC(=[OH+])c1cccc(CC[N+](=O)[O-])c1 | O | 905 |

## CO[SiH2]c1ccc(C#N)cc1

| ion formed | atom | proton affinity (kJ/mol) |
| --- | --- | --- |
| CO[SiH2]c1ccc(C#[NH+])cc1 | N | 819 |
| C[OH+][SiH2]c1ccc(C#N)cc1 | O | 792 |

## CN1COCC(N)C1

| ion formed | atom | proton affinity (kJ/mol) |
| --- | --- | --- |
| C[NH+]1COCC(N)C1 | N | 970 |

## BrCNc1cccc(Cc2ccccc2)c1

| ion formed | atom | proton affinity (kJ/mol) |
| --- | --- | --- |
| BrC[NH2+]c1cccc(Cc2ccccc2)c1 | N | 884 |

## C=C(C)C=CO

| ion formed | atom | proton affinity (kJ/mol) |
| --- | --- | --- |
| C=C(C)C=C[OH2+] | O | 741 |